# Tautomers, calculated (isolated molecules, 298.15 K, ±1.9 to 4 kJ/mol)

{"tautomer_a": "C=C(O)N1CCCOC1Br", "tautomer_b": "CC(=O)N1CCCOC1Br", "delta_h_a_to_b_kj_per_mol": -90.6, "delta_g_a_to_b_kj_per_mol": -91.7}
{"tautomer_a": "CC(O)=NC(=CF)C1CCCC1(S)OCN(O)C(F)F", "tautomer_b": "CC(=O)NC(=CF)C1CCCC1(S)OCN(O)C(F)F", "delta_h_a_to_b_kj_per_mol": -53.3, "delta_g_a_to_b_kj_per_mol": -49.7}
{"tautomer_a": "C=C(O)NC(=CF)C1CCCC1(S)OCN(O)C(F)F", "tautomer_b": "CC(=O)NC(=CF)C1CCCC1(S)OCN(O)C(F)F", "delta_h_a_to_b_kj_per_mol": -115.1, "delta_g_a_to_b_kj_per_mol": -115.1}
{"tautomer_a": "C=C(O)NC(=COC(F)(F)F)C(S)Sc1nnno1", "tautomer_b": "CC(=O)NC(=COC(F)(F)F)C(S)Sc1nnno1", "delta_h_a_to_b_kj_per_mol": -111.1, "delta_g_a_to_b_kj_per_mol": -111.1}
{"tautomer_a": "CC(O)=NC(=COC(F)(F)F)C(S)Sc1nnno1", "tautomer_b": "CC(=O)NC(=COC(F)(F)F)C(S)Sc1nnno1", "delta_h_a_to_b_kj_per_mol": -37.7, "delta_g_a_to_b_kj_per_mol": -38.9}
{"tautomer_a": "CC(O)=NC(=NC1CCOC1)c1nc([N+](=O)[O-])nc2snnc12", "tautomer_b": "CC(=O)NC(=NC1CCOC1)c1nc([N+](=O)[O-])nc2snnc12", "delta_h_a_to_b_kj_per_mol": -24.8, "delta_g_a_to_b_kj_per_mol": -24.7}
{"tautomer_a": "C=C(O)NC(=NC1CCOC1)c1nc([N+](=O)[O-])nc2snnc12", "tautomer_b": "CC(=O)NC(=NC1CCOC1)c1nc([N+](=O)[O-])nc2snnc12", "delta_h_a_to_b_kj_per_mol": -89.7, "delta_g_a_to_b_kj_per_mol": -92.3}
{"tautomer_a": "C=C(O)N=C(NC1CCOC1)c1nc([N+](=O)[O-])nc2snnc12", "tautomer_b": "CC(=O)NC(=NC1CCOC1)c1nc([N+](=O)[O-])nc2snnc12", "delta_h_a_to_b_kj_per_mol": -79.3, "delta_g_a_to_b_kj_per_mol": -78.1}
{"tautomer_a": "CC(=O)N=C(NC1CCOC1)c1nc([N+](=O)[O-])nc2snnc12", "tautomer_b": "CC(=O)NC(=NC1CCOC1)c1nc([N+](=O)[O-])nc2snnc12", "delta_h_a_to_b_kj_per_mol": -1.9, "delta_g_a_to_b_kj_per_mol": 0.0}
{"tautomer_a": "C=C(O)c1cc(C(N=C(C)O)(C(=N)O)S(N)(=O)=O)ccc1C=O", "tautomer_b": "CC(=O)NC(C(N)=O)(c1ccc(C=O)c(C(C)=O)c1)S(N)(=O)=O", "delta_h_a_to_b_kj_per_mol": -157.8, "delta_g_a_to_b_kj_per_mol": -160.9}
{"tautomer_a": "C=C(O)c1cc(C(NC(C)=O)(C(N)=O)S(N)(=O)=O)ccc1C=O", "tautomer_b": "CC(=O)NC(C(N)=O)(c1ccc(C=O)c(C(C)=O)c1)S(N)(=O)=O", "delta_h_a_to_b_kj_per_mol": -43.8, "delta_g_a_to_b_kj_per_mol": -46.9}
{"tautomer_a": "CC(=O)c1cc(C(N=C(C)O)(C(N)=O)S(N)(=O)=O)ccc1C=O", "tautomer_b": "CC(=O)NC(C(N)=O)(c1ccc(C=O)c(C(C)=O)c1)S(N)(=O)=O", "delta_h_a_to_b_kj_per_mol": -48.4, "delta_g_a_to_b_kj_per_mol": -49.1}
{"tautomer_a": "C=C(O)NC(C(=N)O)(c1ccc(C=O)c(C(C)=O)c1)S(N)(=O)=O", "tautomer_b": "CC(=O)NC(C(N)=O)(c1ccc(C=O)c(C(C)=O)c1)S(N)(=O)=O", "delta_h_a_to_b_kj_per_mol": -189.9, "delta_g_a_to_b_kj_per_mol": -189.7}
{"tautomer_a": "CC(O)=NC(C)c1conn1", "tautomer_b": "CC(=O)NC(C)c1conn1", "delta_h_a_to_b_kj_per_mol": -54.2, "delta_g_a_to_b_kj_per_mol": -54.7}
{"tautomer_a": "C=C(O)NC(C)c1conn1", "tautomer_b": "CC(=O)NC(C)c1conn1", "delta_h_a_to_b_kj_per_mol": -103.9, "delta_g_a_to_b_kj_per_mol": -106.9}
{"tautomer_a": "CC(=O)NC(F)(F)n1nc(C(F)N=O)c2c(C(=O)O)cccc21", "tautomer_b": "CC(=O)NC(F)(F)n1nc(C(F)=NO)c2c(C(=O)O)cccc21", "delta_h_a_to_b_kj_per_mol": -67.8, "delta_g_a_to_b_kj_per_mol": -66.7}
{"tautomer_a": "C=C(O)NC(F)(F)N1NC(=C(F)N=O)c2c(C(=O)O)cccc21", "tautomer_b": "CC(=O)NC(F)(F)n1nc(C(F)=NO)c2c(C(=O)O)cccc21", "delta_h_a_to_b_kj_per_mol": -236.5, "delta_g_a_to_b_kj_per_mol": -242.2}
{"tautomer_a": "C=C(O)NC(F)(F)n1nc(C(F)=NO)c2c(C(=O)O)cccc21", "tautomer_b": "CC(=O)NC(F)(F)n1nc(C(F)=NO)c2c(C(=O)O)cccc21", "delta_h_a_to_b_kj_per_mol": -92.7, "delta_g_a_to_b_kj_per_mol": -95.0}
{"tautomer_a": "CC(O)=NC(N)ON=Cc1cc(F)cn1P(C)C", "tautomer_b": "CC(=O)NC(N)ON=Cc1cc(F)cn1P(C)C", "delta_h_a_to_b_kj_per_mol": -41.8, "delta_g_a_to_b_kj_per_mol": -45.5}
{"tautomer_a": "C=C(O)NC(N)ON=Cc1cc(F)cn1P(C)C", "tautomer_b": "CC(=O)NC(N)ON=Cc1cc(F)cn1P(C)C", "delta_h_a_to_b_kj_per_mol": -91.7, "delta_g_a_to_b_kj_per_mol": -95.7}
{"tautomer_a": "CC(O)=NC(N)C1=CC=CCC1=S", "tautomer_b": "CC(=O)NC(N)c1ccccc1S", "delta_h_a_to_b_kj_per_mol": -143.6, "delta_g_a_to_b_kj_per_mol": -145.0}
{"tautomer_a": "C=C(O)NC(N)c1ccccc1S", "tautomer_b": "CC(=O)NC(N)c1ccccc1S", "delta_h_a_to_b_kj_per_mol": -108.6, "delta_g_a_to_b_kj_per_mol": -112.0}
{"tautomer_a": "C=C(O)NC(N)C1=CC=CCC1=S", "tautomer_b": "CC(=O)NC(N)c1ccccc1S", "delta_h_a_to_b_kj_per_mol": -209.3, "delta_g_a_to_b_kj_per_mol": -211.9}
{"tautomer_a": "CC(=O)NC(N)C1=CC=CCC1=S", "tautomer_b": "CC(=O)NC(N)c1ccccc1S", "delta_h_a_to_b_kj_per_mol": -107.3, "delta_g_a_to_b_kj_per_mol": -105.1}
{"tautomer_a": "CC(O)=NC(Nc1cccnc1)c1cnn[nH]1", "tautomer_b": "CC(=O)NC(Nc1cccnc1)c1cn[nH]n1", "delta_h_a_to_b_kj_per_mol": -64.7, "delta_g_a_to_b_kj_per_mol": -68.5}
{"tautomer_a": "C=C(O)NC(Nc1cccnc1)c1cn[nH]n1", "tautomer_b": "CC(=O)NC(Nc1cccnc1)c1cn[nH]n1", "delta_h_a_to_b_kj_per_mol": -109.2, "delta_g_a_to_b_kj_per_mol": -114.7}
{"tautomer_a": "CC(O)=NC(Nc1cccnc1)c1cn[nH]n1", "tautomer_b": "CC(=O)NC(Nc1cccnc1)c1cn[nH]n1", "delta_h_a_to_b_kj_per_mol": -48.5, "delta_g_a_to_b_kj_per_mol": -52.5}
{"tautomer_a": "CC(O)=NC(Nc1cccnc1)c1c[nH]nn1", "tautomer_b": "CC(=O)NC(Nc1cccnc1)c1cn[nH]n1", "delta_h_a_to_b_kj_per_mol": -53.1, "delta_g_a_to_b_kj_per_mol": -57.3}
{"tautomer_a": "CC(O)=NC(O)Nc1ccc2[nH]nnc2c1", "tautomer_b": "CC(=O)NC(O)Nc1ccc2n[nH]nc2c1", "delta_h_a_to_b_kj_per_mol": -46.2, "delta_g_a_to_b_kj_per_mol": -48.8}
{"tautomer_a": "CC(O)=NC(O)Nc1ccc2n[nH]nc2c1", "tautomer_b": "CC(=O)NC(O)Nc1ccc2n[nH]nc2c1", "delta_h_a_to_b_kj_per_mol": -42.2, "delta_g_a_to_b_kj_per_mol": -45.5}
{"tautomer_a": "CC(O)=NC(O)Nc1ccc2nn[nH]c2c1", "tautomer_b": "CC(=O)NC(O)Nc1ccc2n[nH]nc2c1", "delta_h_a_to_b_kj_per_mol": -40.3, "delta_g_a_to_b_kj_per_mol": -43.0}
{"tautomer_a": "CC(=O)NC(O)Nc1ccc2nn[nH]c2c1", "tautomer_b": "CC(=O)NC(O)Nc1ccc2n[nH]nc2c1", "delta_h_a_to_b_kj_per_mol": 0.6, "delta_g_a_to_b_kj_per_mol": 1.2}
{"tautomer_a": "CC(O)=NC(O)Oc1ncn[nH]1", "tautomer_b": "CC(=O)NC(O)Oc1nc[nH]n1", "delta_h_a_to_b_kj_per_mol": -39.3, "delta_g_a_to_b_kj_per_mol": -41.1}
{"tautomer_a": "CC(O)=NC(O)Oc1nnc[nH]1", "tautomer_b": "CC(=O)NC(O)Oc1nc[nH]n1", "delta_h_a_to_b_kj_per_mol": -61.0, "delta_g_a_to_b_kj_per_mol": -63.3}
{"tautomer_a": "C=C(O)NC(O)Oc1nnc[nH]1", "tautomer_b": "CC(=O)NC(O)Oc1nc[nH]n1", "delta_h_a_to_b_kj_per_mol": -113.8, "delta_g_a_to_b_kj_per_mol": -114.3}
{"tautomer_a": "CC(O)=NC(O)Oc1nc[nH]n1", "tautomer_b": "CC(=O)NC(O)Oc1nc[nH]n1", "delta_h_a_to_b_kj_per_mol": -44.0, "delta_g_a_to_b_kj_per_mol": -47.0}